Torsional energies of C=C/C=C(/Br)C=O, calculated (gas phase, the rest relaxed at each angle, atoms numbered as in the SMILES, hydrogens last, machine-learned potential, ±0.1 kcal/mol):

C1-C2-C3-C4 angle (degrees)  relative energy (kcal/mol)
-150                         1.6
-120                         5.2
-90                          7.3
-60                          6.2
-30                          5.4
0                            5.8
30                           5.4
60                           6.2
90                           7.3
120                          5.2
150                          1.6
180                          0.0